Distorted molecules, computed positions (Å) and forces (kcal/mol/Å, ±0.2). Atoms in the order of the SMILES, hydrogens last

# C=C[C@@H](O/C=C/C(C)C)c1ccc(Cl)cc1

Energy above the relaxed shape: 5.6 kcal/mol

33
positions, forces
C 1.015 -3.732 1.602 -0.2 2.1 -2.6
C 0.515 -2.576 2.030 7.0 19.3 5.3
C 0.568 -1.234 1.293 -72.7 -94.9 -65.3
O 1.117 -1.545 -0.007 2.9 14.8 17.4
C 1.462 -0.463 -0.763 1.8 -1.8 -2.5
C 1.288 0.828 -0.476 1.0 0.8 -1.2
C 1.685 1.961 -1.384 -0.6 0.2 0.5
C 0.455 2.811 -1.706 0.6 0.0 0.0
C 2.374 1.517 -2.665 0.5 -0.1 0.3
C -0.893 -0.762 1.115 17.4 8.6 11.7
C -1.740 -1.264 0.131 5.0 -3.3 -0.7
C -3.046 -0.804 0.020 0.7 -0.2 1.0
C -3.503 0.159 0.910 -0.4 0.3 0.1
Cl -5.129 0.741 0.772 0.1 -0.1 0.0
C -2.680 0.666 1.904 -0.5 0.5 0.8
C -1.373 0.200 1.997 -3.3 1.1 0.0
H 0.961 -4.616 2.220 -2.1 0.2 -0.7
H 1.483 -3.811 0.632 1.0 0.1 0.5
H 0.042 -2.505 3.003 -0.3 -1.9 0.9
H 1.121 -0.552 1.791 43.6 52.9 35.8
H 1.924 -0.796 -1.681 -0.5 0.6 -0.2
H 0.797 1.120 0.443 0.0 0.2 0.0
H 2.385 2.593 -0.828 0.1 0.0 -0.1
H -0.260 2.229 -2.287 -0.3 -0.1 -0.1
H 0.734 3.692 -2.285 -0.2 0.0 0.0
H -0.045 3.144 -0.796 0.1 0.0 0.0
H 1.710 0.898 -3.270 -0.2 -0.1 -0.2
H 3.281 0.948 -2.461 -0.3 0.1 -0.1
H 2.650 2.387 -3.260 0.0 0.0 0.0
H -1.370 -2.013 -0.555 0.0 0.4 -0.1
H -3.706 -1.185 -0.745 0.4 0.0 0.1
H -3.054 1.417 2.583 -0.1 0.1 0.1
H -0.719 0.603 2.762 -0.6 0.0 -0.5

# CS(=O)(=O)/C=C/[C@@H]1C[C@H]1CCl

Energy above the relaxed shape: 134.0 kcal/mol

22
positions, forces
C -1.324 3.692 1.047 231.7 -189.6 -289.8
S -0.962 2.140 1.692 -13.0 -45.9 206.9
O -0.161 2.510 3.092 -67.1 -31.4 -128.9
O -2.235 1.292 1.858 75.2 60.7 -22.5
C 0.164 1.165 0.802 80.6 119.9 -18.6
C -0.296 0.207 0.066 -18.9 -127.4 15.7
C 0.746 -0.800 -0.617 -82.6 59.9 -28.0
C -0.105 -1.591 -1.889 111.8 4.5 50.8
C 0.478 -2.235 -0.600 -118.8 25.7 0.0
C 1.586 -3.055 -0.772 103.4 -106.7 78.4
Cl 1.096 -4.793 -1.390 13.3 41.3 5.0
H -0.372 4.136 0.708 -11.2 8.0 23.4
H -1.768 3.430 -0.037 12.0 11.1 49.9
H -1.937 4.130 1.468 -231.1 176.8 183.6
H 1.220 1.712 0.628 -55.0 -35.3 17.7
H -1.407 -0.106 0.498 59.3 9.8 -44.7
H 1.768 -0.392 -0.761 -21.8 -8.6 -3.0
H -1.124 -1.485 -1.959 -44.8 14.3 -1.0
H 0.516 -1.676 -2.779 -9.2 -3.2 5.1
H -0.366 -2.565 0.106 38.1 6.5 -22.3
H 2.459 -2.634 -1.296 -17.8 -9.2 -12.1
H 2.102 -3.358 0.335 -34.0 19.1 -65.7

# CC(=O)NC/C(O)=C\C1CCC1

Energy above the relaxed shape: 14.4 kcal/mol

27
positions, forces
C -3.842 2.450 0.062 -0.4 0.6 -0.7
C -3.166 1.164 -0.329 -1.1 -0.3 0.3
O -3.795 0.116 -0.448 0.4 0.6 -0.1
N -1.837 1.224 -0.554 1.0 -1.1 0.2
C -1.078 0.059 -0.995 7.1 0.3 1.6
C -0.755 -0.893 0.119 43.7 -36.4 43.0
O -1.838 -1.487 0.692 -9.2 3.1 -4.2
C 0.480 -1.285 0.649 -33.5 159.9 -177.3
C 1.769 -0.665 0.059 -12.4 -26.3 27.3
C 2.810 -0.159 1.093 1.6 1.1 -1.1
C 3.921 -0.749 0.201 1.7 -0.1 0.1
C 2.852 -1.665 -0.428 1.3 1.6 -0.3
H -3.146 3.278 0.178 -0.2 -0.2 0.1
H -4.380 2.290 0.992 0.2 -0.1 0.0
H -4.570 2.701 -0.707 0.3 -0.3 0.4
H -1.346 2.072 -0.339 0.3 0.0 0.1
H -0.173 0.413 -1.478 -0.6 -0.1 -0.2
H -1.685 -0.457 -1.741 0.2 -0.8 0.9
H -2.646 -1.140 0.279 -1.1 -0.9 0.9
H 0.529 -1.929 1.355 7.2 -97.9 107.2
H 1.634 0.102 -0.705 -8.1 -2.9 2.9
H 2.827 0.905 1.320 0.4 0.1 0.1
H 2.715 -0.720 2.023 0.2 0.4 -0.3
H 4.775 -1.215 0.688 0.2 0.1 -0.2
H 4.281 -0.014 -0.518 0.2 0.1 -0.1
H 2.766 -2.603 0.121 0.2 0.0 -0.4
H 2.904 -1.878 -1.493 0.3 -0.3 -0.5